# Computed reaction enthalpies from bond strengths (isolated molecules, 298.15 K, bond dissociation enthalpies in kcal/mol, machine-learned potential, ±0.6 kcal/mol)

COc1ccc(CC(=O)C(=O)CCCl)cc1 + hydrogen chloride, Cl → COc1ccc(C(Cl)C(=O)C(=O)CCCl)cc1 + hydrogen, [H][H]
Broken: C-H in COc1ccc(CC(=O)C(=O)CCCl)cc1 80.3, Cl-H in hydrogen chloride, Cl 103.0
Formed: C-Cl in COc1ccc(C(Cl)C(=O)C(=O)CCCl)cc1 60.8, H-H in hydrogen, [H][H] 104.1
ΔH = 183.3 - 164.9 = 18.4 kcal/mol

CC(=O)Nc1ccc([SiH3])cc1 + hydrogen fluoride, F → fluoromethane, CF + O=CNc1ccc([SiH3])cc1
Broken: C-C in CC(=O)Nc1ccc([SiH3])cc1 88.0, F-H in hydrogen fluoride, F 136.3
Formed: C-F in fluoromethane, CF 110.3, C-H in O=CNc1ccc([SiH3])cc1 94.0
ΔH = 224.3 - 204.3 = 20.0 kcal/mol

COC(=O)c1cscc1OC + ammonia, N → COc1cscc1N + methyl formate, COC=O
Broken: C-C in COC(=O)c1cscc1OC 109.2, N-H in ammonia, N 107.2
Formed: C-N in COc1cscc1N 106.3, C-H in methyl formate, COC=O 99.4
ΔH = 216.4 - 205.7 = 10.7 kcal/mol

O=C1OC(c2ccccc2)CC1S + chlorine, ClCl → hydrogen chloride, Cl + O=C1OC(c2cccc(Cl)c2)CC1S
Broken: H-C in O=C1OC(c2ccccc2)CC1S 112.9, Cl-Cl in chlorine, ClCl 57.8
Formed: H-Cl in hydrogen chloride, Cl 103.0, C-Cl in O=C1OC(c2cccc(Cl)c2)CC1S 96.9
ΔH = 170.7 - 199.9 = -29.2 kcal/mol